Calculated bonds broken and formed (gas phase, 298.15 K, bond dissociation enthalpies in kJ/mol, machine-learned potential, ±1.8 kJ/mol)

CC=C=CC#N + N -> N#CN + C=C=CC
Broken: C-C in CC=C=CC#N 456.7, N-H in N 448.6
Formed: C-N in N#CN 489.3, C-H in C=C=CC 375.6
ΔH = 905.3 - 864.9 = 40.4 kJ/mol